Bond dissociation enthalpies (computed, isolated molecules, 298.15 K, ±0.02 eV):

Fc1nc(C(F)(F)F)c[nH]1

bond: radicals formed, bond dissociation enthalpy (eV)
C-F: [F] + FC(F)(F)c1c[nH][c]n1, 5.616
C-C: Fc1n[c]c[nH]1 + F[C](F)F, 5.013
C-F: F[C](F)c1c[nH]c(F)n1 + [F], 5.504
C-H: Fc1nc(C(F)(F)F)[c][nH]1 + [H], 5.306
N-H: FC1=NC(C(F)(F)F)=C[N]1 + [H], 4.090

Fc1nc(Cl)c[nH]1

C-F: [F] + Clc1c[nH][c]n1, 5.606
C-Cl: Fc1n[c]c[nH]1 + [Cl], 4.338
C-H: Fc1nc(Cl)[c][nH]1 + [H], 5.314
N-H: FC1=NC(Cl)=C[N]1 + [H], 3.768

Fc1nc(S)c[nH]1

C-F: [F] + Sc1c[nH][c]n1, 5.594
C-S: Fc1n[c]c[nH]1 + [SH], 4.027
S-H: Fc1nc([S])c[nH]1 + [H], 3.365
C-H: Fc1nc(S)[c][nH]1 + [H], 5.143
N-H: FC1=NC(S)=C[N]1 + [H], 3.597

N#Cc1c[nH]c(Br)n1

C-C: [C]#N + Brc1n[c]c[nH]1, 5.961
C-Br: N#Cc1c[nH][c]n1 + [Br], 3.633
C-H: N#Cc1[c][nH]c(Br)n1 + [H], 5.285
N-H: N#CC1=C[N]C(Br)=N1 + [H], 4.130

N#Cc1c[nH]c(C(N)=O)n1

C-C: [C]#N + NC(=O)c1n[c]c[nH]1, 5.965
C-C: N#Cc1c[nH][c]n1 + N[C]=O, 4.854
C-N: N#Cc1c[nH]c([C]=O)n1 + [NH2], 4.649
C-H: N#Cc1[c][nH]c(C(N)=O)n1 + [H], 5.299
N-H: N#CC1=C[N]C(C(N)=O)=N1 + [H], 4.581
N-H: N#Cc1c[nH]c(C([NH])=O)n1 + [H], 5.091

N#Cc1c[nH]c(C=O)n1

C-C: [C]#N + O=Cc1n[c]c[nH]1, 5.921
C-C: N#Cc1c[nH][c]n1 + [CH]=O, 4.563
C-H: N#Cc1[c][nH]c(C=O)n1 + [H], 5.285
N-H: N#CC1=C[N]C(C=O)=N1 + [H], 4.524
C-H: N#Cc1c[nH]c([C]=O)n1 + [H], 4.116